## Calculated reaction energies (gas phase, 298.15 K, from a machine-learned potential, ±3 kJ/mol)

reaction: type; reaction enthalpy (kJ/mol); Gibbs energy of reaction (kJ/mol)
C=CCC(=C)C1CC1 + ClCl (chlorine) = C=CC(Cl)C(=C)C1CC1 + Cl (hydrogen chloride): chlorination of a saturated carbon; -124.1; -120.8